Computed enthalpies of isomers (isolated molecules, 298.15 K)

C10H13N3O2 (±0.03 eV)

isomer,ΔH relative to the lowest isomer listed (eV)
CC(=O)Nc1ccc(CN)c(C(N)=O)c1,0.000
CO[C@@](C)(C(N)=O)c1[nH]c(C#N)cc1C,1.289
N[C@@H]1CC[C@@H](OC(=O)c2cnccn2)C1,1.409
COc1cc2c(cn1)[C@@H](NC(C)=O)[C@@H]2N,2.090
CNc1cc(C(C)=O)nc(C)c1/C=N/O,2.445
CC(C)(C)ONc1ccc2ocnc2n1,2.762
CC(=O)c1c(CN)cc(C)nc1/C=N\O,2.882
CCOC1(NC(=O)c2cccnn2)CC1,3.020

C12H9NO (±0.01 eV)

isomer,ΔH relative to the lowest isomer listed (eV)
C#C/C(=C\C=C)C(=O)c1ccncc1,0.000
C#C/C(=C/C=C)C(=O)c1ccncc1,0.088